Computed bond lengths and angles (gas phase, atoms numbered as in the SMILES, hydrogens last)

C[S@@](=O)C1=CCC[C@@H]1[S@@](C)=O:

bond,length (Å)
C1-S2,1.798
S2=O3,1.482
S2-C4,1.781
C4=C5,1.335
C5-C6,1.502
C6-C7,1.541
C7-C8,1.540
C8-S9,1.814
S9-C10,1.796
S9=O11,1.485
C8-C4,1.508

angle,value (degrees)
C1-S2-O3,107.2
C1-S2-C4,96.6
O3-S2-C4,105.5
S2-C4-C5,120.7
S2-C4-C8,127.4
C5-C4-C8,111.9
C4-C5-C6,111.7
C5-C6-C7,103.3
C6-C7-C8,105.5
C7-C8-S9,112.6
C7-C8-C4,103.0
S9-C8-C4,111.7
C8-S9-C10,96.4
C8-S9-O11,106.0

C[S@@](=O)C1=CCC[C@H]1[S@@](C)=O:

bond,length (Å)
C1-S2,1.794
S2=O3,1.482
S2-C4,1.786
C4=C5,1.337
C5-C6,1.501
C6-C7,1.542
C7-C8,1.545
C8-S9,1.831
S9-C10,1.796
S9=O11,1.485
C8-C4,1.504

angle,value (degrees)
C1-S2-O3,105.8
C1-S2-C4,98.9
O3-S2-C4,105.8
S2-C4-C5,120.4
S2-C4-C8,126.3
C5-C4-C8,112.0
C4-C5-C6,112.0
C5-C6-C7,103.4
C6-C7-C8,106.0
C7-C8-S9,110.1
C7-C8-C4,103.4
S9-C8-C4,117.0
C8-S9-C10,98.7
C8-S9-O11,107.9

C[S@](=O)C1=CCC[C@@H]1[S@@](C)=O:

bond,length (Å)
C1-S2,1.795
S2=O3,1.486
S2-C4,1.770
C4=C5,1.338
C5-C6,1.499
C6-C7,1.544
C7-C8,1.543
C8-S9,1.852
S9-C10,1.795
S9=O11,1.486
C8-C4,1.503

angle,value (degrees)
C1-S2-O3,106.1
C1-S2-C4,97.7
O3-S2-C4,106.7
S2-C4-C5,120.8
S2-C4-C8,126.3
C5-C4-C8,112.4
C4-C5-C6,112.2
C5-C6-C7,104.0
C6-C7-C8,106.6
C7-C8-S9,111.9
C7-C8-C4,103.8
S9-C8-C4,115.1
C8-S9-C10,98.4
C8-S9-O11,104.2

C[S@@](=O)C1=CCC[C@@H]1c1ccc(N)cc1:

bond,length (Å)
C1-S2,1.801
S2=O3,1.482
S2-C4,1.770
C4=C5,1.334
C5-C6,1.506
C6-C7,1.538
C7-C8,1.547
C8-C9,1.507
C9:C10,1.392
C10:C11,1.390
C11:C12,1.394
C12-N13,1.397
C12:C14,1.398
C14:C15,1.386
C8-C4,1.515
C15:C9,1.396

angle,value (degrees)
C1-S2-O3,107.2
C1-S2-C4,96.0
O3-S2-C4,107.0
S2-C4-C5,122.1
S2-C4-C8,124.9
C5-C4-C8,113.0
C4-C5-C6,110.7
C5-C6-C7,102.8
C6-C7-C8,105.7
C7-C8-C9,114.5
C7-C8-C4,101.0
C9-C8-C4,115.5
C8-C9-C10,121.2
C8-C9-C15,121.0

C[S@@](=O)[C@@H]1CCC=C1C(F)(F)F:

bond,length (Å)
C1-S2,1.797
S2=O3,1.484
S2-C4,1.842
C4-C5,1.541
C5-C6,1.540
C6-C7,1.500
C7=C8,1.333
C8-C9,1.488
C9-F10,1.344
C9-F11,1.334
C9-F12,1.339
C8-C4,1.504

angle,value (degrees)
C1-S2-O3,106.6
C1-S2-C4,96.2
O3-S2-C4,105.9
S2-C4-C5,110.6
S2-C4-C8,109.6
C5-C4-C8,102.8
C4-C5-C6,105.6
C5-C6-C7,103.4
C6-C7-C8,111.6
C7-C8-C9,125.2
C7-C8-C4,112.2
C9-C8-C4,122.6
C8-C9-F10,110.8
C8-C9-F11,112.2

C[S@@](=O)[C@@H]1CCC=C1C1CCC1:

bond,length (Å)
C1-S2,1.796
S2=O3,1.485
S2-C4,1.833
C4-C5,1.539
C5-C6,1.543
C6-C7,1.503
C7=C8,1.339
C8-C9,1.485
C9-C10,1.543
C10-C11,1.545
C11-C12,1.545
C8-C4,1.504
C12-C9,1.551

angle,value (degrees)
C1-S2-O3,106.4
C1-S2-C4,98.6
O3-S2-C4,107.7
S2-C4-C5,111.3
S2-C4-C8,114.2
C5-C4-C8,104.9
C4-C5-C6,105.7
C5-C6-C7,103.4
C6-C7-C8,113.1
C7-C8-C9,127.8
C7-C8-C4,110.5
C9-C8-C4,121.7
C8-C9-C10,120.0
C8-C9-C12,118.5